A distorted molecule: computed positions (Å) and forces (eV/Å, ±0.009); atoms in the order of the SMILES, hydrogens last

**C=C/C=C\C(=C)C(C)=O**

Energy above the relaxed shape: 0.435 eV

19
positions, forces
C -2.344 -2.605 0.970 0.013 0.021 -0.011
C -1.459 -1.656 0.639 -0.013 -0.004 0.030
C -0.597 -1.756 -0.526 0.015 0.023 -0.016
C 0.248 -0.816 -0.989 -0.035 -0.071 -0.032
C 0.403 0.547 -0.466 0.664 -0.165 -0.144
C -0.629 1.331 -0.118 -0.010 0.111 0.040
C 1.808 1.066 -0.412 3.784 -2.990 -1.841
C 2.067 2.437 0.163 0.250 -0.362 -0.207
O 2.812 0.317 -0.879 -4.685 3.494 2.179
H -2.475 -3.486 0.355 0.004 -0.003 -0.002
H -2.955 -2.519 1.855 -0.011 -0.003 0.009
H -1.352 -0.786 1.275 -0.005 -0.015 -0.008
H -0.615 -2.709 -1.043 0.007 0.007 0.007
H 0.910 -1.076 -1.804 0.007 0.018 0.009
H -1.648 0.988 -0.225 0.027 -0.009 -0.002
H -0.479 2.333 0.256 -0.008 -0.003 0.002
H 1.568 3.202 -0.430 -0.004 -0.031 -0.027
H 3.137 2.613 0.154 0.013 0.029 0.007
H 1.692 2.507 1.182 -0.013 -0.046 0.008